**Bonds broken and formed, computed (isolated molecules, 298.15 K, bond dissociation enthalpies in kJ/mol, machine-learned potential, ±2 kJ/mol)**

O=C1OCCC1C1CCC1 + ClCl (chlorine) → Cl (hydrogen chloride) + O=C1OCCC1C1CC(Cl)C1; broken H-C in O=C1OCCC1C1CCC1 419.0, Cl-Cl in ClCl (chlorine) 242.0; formed H-Cl in Cl (hydrogen chloride) 431.1, C-Cl in O=C1OCCC1C1CC(Cl)C1 363.8; ΔH 661.0 - 794.9 = -133.9 kJ/mol